**Conformers, calculated (isolated molecules, atoms numbered as in the SMILES, hydrogens last, ±0.1 kcal/mol)**

C#CCCN(C)C=O

conformer: shape, relative energy (kcal/mol)
- 1: C2-C3-C4-N5 -63°; C3-C4-N5-C6 101°; C4-N5-C7-O8 0°, 0.00
- 2: C2-C3-C4-N5 177°; C3-C4-N5-C6 -89°; C4-N5-C7-O8 1°, 0.69
- 3: C2-C3-C4-N5 -54°; C3-C4-N5-C6 -59°; C4-N5-C7-O8 2°, 1.35
- 4: C2-C3-C4-N5 -70°; C3-C4-N5-C6 78°; C4-N5-C7-O8 178°, 1.79

17
C#CCCN(C)C=O conformer 1, 0.00 kcal/mol
C -0.2867 2.0879 -1.9527
C -0.3945 1.8036 -0.7859
C -0.5020 1.4519 0.6286
C 0.4400 0.3160 1.0306
N 0.1381 -0.9271 0.3470
C 0.9439 -1.3395 -0.7812
C -0.9106 -1.6583 0.7840
O -1.6276 -1.3421 1.7162
H -0.2020 2.3458 -2.9788
H -0.2765 2.3297 1.2359
H -1.5228 1.1490 0.8600
H 0.3395 0.1487 2.1018
H 1.4723 0.5807 0.8065
H 0.9150 -0.5898 -1.5699
H 1.9796 -1.4973 -0.4780
H 0.5512 -2.2752 -1.1729
H -1.0571 -2.5839 0.2085

17
C#CCCN(C)C=O conformer 2, 0.69 kcal/mol
C 1.5427 0.7689 3.2631
C 1.0898 0.8499 2.1492
C 0.5323 0.8886 0.8008
C 0.2457 -0.5232 0.2804
N -0.3818 -0.4976 -1.0244
C -1.8224 -0.4426 -1.1056
C 0.4003 -0.4180 -2.1271
O 1.6153 -0.3828 -2.1105
H 1.9484 0.7096 4.2420
H -0.3864 1.4775 0.8046
H 1.2334 1.3725 0.1209
H -0.4123 -1.0515 0.9696
H 1.1811 -1.0716 0.1987
H -2.1216 -0.3972 -2.1502
H -2.2679 -1.3289 -0.6534
H -2.2141 0.4402 -0.5979
H -0.1825 -0.3940 -3.0600

17
C#CCCN(C)C=O conformer 3, 1.35 kcal/mol
C 1.6899 0.7839 2.0876
C 0.7541 0.0809 1.8022
C -0.3730 -0.7577 1.4054
C -0.3028 -1.1670 -0.0698
N -0.1640 -0.0377 -0.9603
C -1.1838 0.9828 -0.9534
C 0.9500 0.0862 -1.7261
O 1.8658 -0.7089 -1.7735
H 2.5225 1.3896 2.3455
H -1.3047 -0.2280 1.6096
H -0.3903 -1.6640 2.0114
H -1.2091 -1.7227 -0.3223
H 0.5603 -1.8045 -0.2432
H -0.9664 1.7101 -1.7319
H -2.1626 0.5446 -1.1541
H -1.2207 1.5068 0.0028
H 0.9348 1.0057 -2.3300

17
C#CCCN(C)C=O conformer 4, 1.79 kcal/mol
C -0.1298 -0.9654 -2.8090
C -0.0587 -1.2583 -1.6422
C 0.0021 -1.6194 -0.2276
C -0.6587 -0.5988 0.7066
N 0.0481 0.6550 0.8243
C -0.0531 1.6517 -0.2256
C 0.8325 0.9035 1.9020
O 1.4974 1.9059 2.0709
H -0.1827 -0.7067 -3.8372
H -0.4975 -2.5806 -0.0927
H 1.0424 -1.7524 0.0722
H -1.6780 -0.4017 0.3711
H -0.7173 -1.0411 1.7012
H 0.2510 2.6072 0.1905
H 0.5859 1.4100 -1.0726
H -1.0843 1.7047 -0.5713
H 0.8008 0.0864 2.6393

C#CCCN(C=O)CC#C

- 1: C2-C3-C4-N5 -61°; C3-C4-N5-C6 -80°; C4-N5-C6-O7 2°; C4-N5-C8-C9 67°, 0.00
- 2: C2-C3-C4-N5 -57°; C3-C4-N5-C6 107°; C4-N5-C6-O7 -174°; C4-N5-C8-C9 -52°, 0.08
- 3: C2-C3-C4-N5 -178°; C3-C4-N5-C6 114°; C4-N5-C6-O7 -180°; C4-N5-C8-C9 -52°, 0.87
- 4: C2-C3-C4-N5 -179°; C3-C4-N5-C6 -77°; C4-N5-C6-O7 0°; C4-N5-C8-C9 -64°, 0.96
- 5: C2-C3-C4-N5 62°; C3-C4-N5-C6 -97°; C4-N5-C6-O7 178°; C4-N5-C8-C9 -76°, 1.12

19
C#CCCN(C=O)CC#C conformer 1, 0.00 kcal/mol
C -2.8314 0.7179 1.0621
C -1.6880 0.7051 1.4447
C -0.2942 0.6882 1.8850
C 0.6897 0.5890 0.7191
N 0.5017 -0.6246 -0.0546
C 1.0171 -1.7854 0.4154
O 1.6038 -1.8924 1.4744
C -0.1770 -0.5631 -1.3331
C 0.5903 0.1730 -2.3439
C 1.2262 0.7913 -3.1589
H -3.8454 0.7306 0.7480
H -0.1282 -0.1596 2.5493
H -0.0820 1.5956 2.4521
H 0.5798 1.4366 0.0447
H 1.7031 0.5852 1.1166
H 0.8466 -2.6356 -0.2613
H -0.3474 -1.5840 -1.6748
H -1.1536 -0.0963 -1.2032
H 1.7889 1.3284 -3.8816

19
C#CCCN(C=O)CC#C conformer 2, 0.08 kcal/mol
C 0.7852 -2.8221 1.2975
C 0.7616 -2.1514 0.2966
C 0.7306 -1.2751 -0.8701
C 1.0107 0.1833 -0.4907
N 0.0935 0.6955 0.4997
C 0.4859 0.9094 1.7843
O -0.2495 1.2347 2.6930
C -1.3241 0.7593 0.1927
C -1.5788 1.4536 -1.0696
C -1.7773 2.0054 -2.1219
H 0.8040 -3.4258 2.1706
H -0.2408 -1.3499 -1.3614
H 1.4755 -1.5955 -1.5992
H 2.0162 0.2682 -0.0813
H 0.9548 0.7998 -1.3884
H 1.5680 0.7703 1.9157
H -1.7994 1.2791 1.0222
H -1.7511 -0.2462 0.1488
H -1.9653 2.5074 -3.0384

19
C#CCCN(C=O)CC#C conformer 3, 0.87 kcal/mol
C -0.9005 -0.7592 -3.6686
C -0.7954 -0.1706 -2.6225
C -0.6644 0.4875 -1.3262
C -0.4772 -0.5441 -0.2098
N -0.3793 0.0667 1.0969
C -1.3365 -0.1241 2.0433
O -1.3263 0.3571 3.1572
C 0.7717 0.8911 1.4234
C 2.0351 0.2045 1.1505
C 3.0684 -0.3624 0.9019
H -0.9928 -1.2654 -4.5971
H -1.5522 1.0875 -1.1219
H 0.1896 1.1659 -1.3534
H -1.3272 -1.2246 -0.1987
H 0.4184 -1.1340 -0.4075
H -2.1453 -0.7776 1.6861
H 0.6876 1.1330 2.4814
H 0.7420 1.8292 0.8653
H 3.9841 -0.8605 0.6996

19
C#CCCN(C=O)CC#C conformer 4, 0.96 kcal/mol
C -2.0456 -1.2853 -2.9705
C -1.1680 -1.0558 -2.1769
C -0.1427 -0.7696 -1.1779
C -0.7771 -0.4844 0.1861
N 0.2161 -0.1715 1.1989
C 0.9383 -1.1806 1.7460
O 0.8094 -2.3508 1.4502
C 0.4386 1.2040 1.5879
C 0.9566 2.0396 0.4989
C 1.3632 2.7309 -0.3996
H -2.8068 -1.4970 -3.6791
H 0.4509 0.0891 -1.4910
H 0.5258 -1.6242 -1.0775
H -1.4625 0.3587 0.1115
H -1.3345 -1.3607 0.5121
H 1.6593 -0.8313 2.5005
H -0.4931 1.6397 1.9545
H 1.1461 1.2101 2.4170
H 1.7262 3.3391 -1.1910

C#CCCN(C=O)CC#CC

- 1: C2-C3-C4-N5 61°; C3-C4-N5-C6 79°; C4-N5-C6-O7 -2°; C4-N5-C8-C9 -66°, 0.00
- 2: C2-C3-C4-N5 -58°; C3-C4-N5-C6 108°; C4-N5-C6-O7 -174°; C4-N5-C8-C9 -50°, 0.22
- 3: C2-C3-C4-N5 -177°; C3-C4-N5-C6 -77°; C4-N5-C6-O7 -1°; C4-N5-C8-C9 -62°, 0.62
- 4: C2-C3-C4-N5 178°; C3-C4-N5-C6 -115°; C4-N5-C6-O7 179°; C4-N5-C8-C9 51°, 0.85
- 5: C2-C3-C4-N5 60°; C3-C4-N5-C6 -97°; C4-N5-C6-O7 176°; C4-N5-C8-C9 -75°, 1.02